Calculated conformers of C[C@H]1S[C@]2(C)CC[C@]2(O)[C@H]1C(C)(C)C (gas phase, atoms numbered as in the SMILES, hydrogens last, ±0.004 eV)

conformer	shape	energy above the lowest (eV)
1	C7-C8-O9-H26 51°; C8-C10-C11-C12 -179°	0.000
2	C7-C8-O9-H26 -86°; C8-C10-C11-C12 177°	0.070
3	C7-C8-O9-H26 -65°; C8-C10-C11-C12 -176°	0.323